## Heats of reaction (computed, gas phase, 298.15 K, ±0.6 kcal/mol)

{"reaction": "CSC=CCCc1ccccc1 + BrBr = CSC(Br)C(Br)CCc1ccccc1", "type": "addition of bromine to the C=C bond", "heat_of_reaction_kcal_per_mol": -28.0}
{"reaction": "CSC=CCCc1ccccc1 + O = CSC(O)CCCc1ccccc1", "type": "addition of water to the C=C bond", "heat_of_reaction_kcal_per_mol": -10.2}
{"reaction": "CSC=CCCc1ccccc1 + C=CC=C = CSC1CC=CCC1CCc1ccccc1", "type": "Diels-Alder reaction with 1,3-butadiene", "heat_of_reaction_kcal_per_mol": -38.4}
{"reaction": "CSC=CCCc1ccccc1 + Br = CSCC(Br)CCc1ccccc1", "type": "addition of hydrogen bromide to the C=C bond", "heat_of_reaction_kcal_per_mol": -15.9}
{"reaction": "CSC=CCCc1ccccc1 + ClCl = CSC=CCC(Cl)c1ccccc1 + Cl", "type": "chlorination of a saturated carbon", "heat_of_reaction_kcal_per_mol": -29.4}
{"reaction": "CSC=CCCc1ccccc1 + Br = CSC(Br)CCCc1ccccc1", "type": "addition of hydrogen bromide to the C=C bond", "heat_of_reaction_kcal_per_mol": -15.9}
{"reaction": "CSC=CCCc1ccccc1 + O[N+](=O)[O-] = CSC=CCCc1ccc([N+](=O)[O-])cc1 + O", "type": "nitration of the aromatic ring with nitric acid", "heat_of_reaction_kcal_per_mol": -31.3}
{"reaction": "CSC=CCCc1ccccc1 + OO = CS(=O)C=CCCc1ccccc1 + O", "type": "oxidation of the sulfur atom with hydrogen peroxide", "heat_of_reaction_kcal_per_mol": -51.7}
{"reaction": "CSC=CCF + ClCl = CSC=CC(F)Cl + Cl", "type": "chlorination of a saturated carbon", "heat_of_reaction_kcal_per_mol": -30.7}
{"reaction": "CSC=CCF + Br = CSCC(Br)CF", "type": "addition of hydrogen bromide to the C=C bond", "heat_of_reaction_kcal_per_mol": -16.3}
{"reaction": "CSC=CCF + BrBr = CSC(Br)C(Br)CF", "type": "addition of bromine to the C=C bond", "heat_of_reaction_kcal_per_mol": -26.4}
{"reaction": "CSC=CCF + O = CSC(O)CCF", "type": "addition of water to the C=C bond", "heat_of_reaction_kcal_per_mol": -12.1}
{"reaction": "CSC=CCF + [H][H] = CSCCCF", "type": "hydrogenation of the C=C bond", "heat_of_reaction_kcal_per_mol": -29.2}
{"reaction": "CSC=CCF + Cl = CSC(Cl)CCF", "type": "addition of hydrogen chloride to the C=C bond", "heat_of_reaction_kcal_per_mol": -15.3}
{"reaction": "CSC=CCF + Br = CSC(Br)CCF", "type": "addition of hydrogen bromide to the C=C bond", "heat_of_reaction_kcal_per_mol": -17.4}
{"reaction": "CSC=CCNC(C)=O + C=CC=C = CSC1CC=CCC1CNC(C)=O", "type": "Diels-Alder reaction with 1,3-butadiene", "heat_of_reaction_kcal_per_mol": -41.1}
{"reaction": "CSC=CCNC(C)=O + OO = CC(=O)NCC=CS(C)=O + O", "type": "oxidation of the sulfur atom with hydrogen peroxide", "heat_of_reaction_kcal_per_mol": -51.0}
{"reaction": "CSC=CCNC(C)=O + [H][H] = CSCCCNC(C)=O", "type": "hydrogenation of the C=C bond", "heat_of_reaction_kcal_per_mol": -29.4}
{"reaction": "CSC=CCNC(C)=O + ClCl = CC(=O)NCC=CSCCl + Cl", "type": "chlorination of a saturated carbon", "heat_of_reaction_kcal_per_mol": -27.2}
{"reaction": "CSC=CCNC(C)=O + Br = CSC(Br)CCNC(C)=O", "type": "addition of hydrogen bromide to the C=C bond", "heat_of_reaction_kcal_per_mol": -17.9}
{"reaction": "CSC=CCNC(C)=O + Cl = CSCC(Cl)CNC(C)=O", "type": "addition of hydrogen chloride to the C=C bond", "heat_of_reaction_kcal_per_mol": -17.5}
{"reaction": "CSC=CCNC(C)=O + O = CC(=O)O + CSC=CCN", "type": "hydrolysis of the C(=O)-N bond", "heat_of_reaction_kcal_per_mol": 5.4}
{"reaction": "CSC=CCNC(C)=O + BrBr = CSC(Br)C(Br)CNC(C)=O", "type": "addition of bromine to the C=C bond", "heat_of_reaction_kcal_per_mol": -28.8}
{"reaction": "CSC=CC[N+](=O)[O-] + Br = CSCC(Br)C[N+](=O)[O-]", "type": "addition of hydrogen bromide to the C=C bond", "heat_of_reaction_kcal_per_mol": -16.1}
{"reaction": "CSC=CC[N+](=O)[O-] + 3 [H][H] = CSC=CCN + 2 O", "type": "reduction of the nitro group with hydrogen", "heat_of_reaction_kcal_per_mol": -103.7}
{"reaction": "CSC=CC[N+](=O)[O-] + [H][H] = CSCCC[N+](=O)[O-]", "type": "hydrogenation of the C=C bond", "heat_of_reaction_kcal_per_mol": -29.1}
{"reaction": "CSC=CC[N+](=O)[O-] + O = CSCC(O)C[N+](=O)[O-]", "type": "addition of water to the C=C bond", "heat_of_reaction_kcal_per_mol": -11.6}
{"reaction": "CSC=CC[N+](=O)[O-] + Cl = CSCC(Cl)C[N+](=O)[O-]", "type": "addition of hydrogen chloride to the C=C bond", "heat_of_reaction_kcal_per_mol": -14.1}
{"reaction": "CSC=CC[N+](=O)[O-] + OO = CS(=O)C=CC[N+](=O)[O-] + O", "type": "oxidation of the sulfur atom with hydrogen peroxide", "heat_of_reaction_kcal_per_mol": -49.7}
{"reaction": "CSC=CC[N+](=O)[O-] + C=CC=C = CSC1CC=CCC1C[N+](=O)[O-]", "type": "Diels-Alder reaction with 1,3-butadiene", "heat_of_reaction_kcal_per_mol": -40.6}
{"reaction": "CSCC=CBr + Cl = CSCC=CCl + Br", "type": "exchange of bromine for chlorine", "heat_of_reaction_kcal_per_mol": 1.3}
{"reaction": "CSCC=CBr + BrBr = CSCC(Br)C(Br)Br", "type": "addition of bromine to the C=C bond", "heat_of_reaction_kcal_per_mol": -23.6}
{"reaction": "CSCC=CBr + Br = CSCCC(Br)Br", "type": "addition of hydrogen bromide to the C=C bond", "heat_of_reaction_kcal_per_mol": -14.0}
{"reaction": "CSCC=CBr + ClCl = CSC(Cl)C=CBr + Cl", "type": "chlorination of a saturated carbon", "heat_of_reaction_kcal_per_mol": -26.9}
{"reaction": "CSCC=CBr + O = CSCC(O)CBr", "type": "addition of water to the C=C bond", "heat_of_reaction_kcal_per_mol": -12.6}
{"reaction": "CSCC=CBr + [H][H] = CSCCCBr", "type": "hydrogenation of the C=C bond", "heat_of_reaction_kcal_per_mol": -29.7}
{"reaction": "CSCC=CBr + Cl = CSCC(Cl)CBr", "type": "addition of hydrogen chloride to the C=C bond", "heat_of_reaction_kcal_per_mol": -15.0}
{"reaction": "CSCC=CBr + ClCl = ClCSCC=CBr + Cl", "type": "chlorination of a saturated carbon", "heat_of_reaction_kcal_per_mol": -27.5}
{"reaction": "CSCC=CC(=O)O + Cl = CSCCC(Cl)C(=O)O", "type": "addition of hydrogen chloride to the C=C bond", "heat_of_reaction_kcal_per_mol": -9.2}
{"reaction": "CSCC=CC(=O)O + C = CC=CC(=O)O + CSC", "type": "exchange of groups with methane", "heat_of_reaction_kcal_per_mol": 3.1}
{"reaction": "CSCC=CC(=O)O + Cl = CSCC(Cl)CC(=O)O", "type": "addition of hydrogen chloride to the C=C bond", "heat_of_reaction_kcal_per_mol": -13.6}
{"reaction": "CSCC=CC(=O)O + [H][H] = CSCCCC(=O)O", "type": "hydrogenation of the C=C bond", "heat_of_reaction_kcal_per_mol": -27.7}
{"reaction": "CSCC=CC(=O)O + CN = CNC(=O)C=CCSC + O", "type": "condensation of the acid with methylamine", "heat_of_reaction_kcal_per_mol": -6.4}
{"reaction": "CSCC=CC(=O)O + BrBr = CSCC(Br)C(Br)C(=O)O", "type": "addition of bromine to the C=C bond", "heat_of_reaction_kcal_per_mol": -21.1}
{"reaction": "CSCC=CC(=O)O + C = CC=CCSC + O=CO", "type": "exchange of groups with methane", "heat_of_reaction_kcal_per_mol": 9.7}
{"reaction": "CSCC=CC(=O)O + O = CSCCC(O)C(=O)O", "type": "addition of water to the C=C bond", "heat_of_reaction_kcal_per_mol": -8.5}
{"reaction": "CSCC=CC(F)(F)F + O = CSCCC(O)C(F)(F)F", "type": "addition of water to the C=C bond", "heat_of_reaction_kcal_per_mol": -9.8}
{"reaction": "CSCC=CC(F)(F)F + O = CSCC(O)CC(F)(F)F", "type": "addition of water to the C=C bond", "heat_of_reaction_kcal_per_mol": -13.1}
{"reaction": "CSCC=CC(F)(F)F + C = CC=CCSC + FC(F)F", "type": "exchange of groups with methane", "heat_of_reaction_kcal_per_mol": 6.0}
{"reaction": "CSCC=CC(F)(F)F + BrBr = CSCC(Br)C(Br)C(F)(F)F", "type": "addition of bromine to the C=C bond", "heat_of_reaction_kcal_per_mol": -20.7}
{"reaction": "CSCC=CC(F)(F)F + C=CC=C = CSCC1CC=CCC1C(F)(F)F", "type": "Diels-Alder reaction with 1,3-butadiene", "heat_of_reaction_kcal_per_mol": -39.7}
{"reaction": "CSCC=CC(F)(F)F + C = C=CCSC + CC(F)(F)F", "type": "exchange of groups with methane", "heat_of_reaction_kcal_per_mol": 0.3}
{"reaction": "CSCC=CC(F)(F)F + Br = CSCC(Br)CC(F)(F)F", "type": "addition of hydrogen bromide to the C=C bond", "heat_of_reaction_kcal_per_mol": -17.1}
{"reaction": "CSCC=CC(F)(F)F + ClCl = FC(F)(F)C=CCSCCl + Cl", "type": "chlorination of a saturated carbon", "heat_of_reaction_kcal_per_mol": -28.0}
{"reaction": "CSCC=CC1CC1 + [H][H] = CSCC=CC(C)C", "type": "opening of the three-membered ring with hydrogen", "heat_of_reaction_kcal_per_mol": -37.5}
{"reaction": "CSCC=CC1CC1 + OO = CS(=O)CC=CC1CC1 + O", "type": "oxidation of the sulfur atom with hydrogen peroxide", "heat_of_reaction_kcal_per_mol": -52.2}
{"reaction": "CSCC=CC1CC1 + C = CC=CC1CC1 + CSC", "type": "exchange of groups with methane", "heat_of_reaction_kcal_per_mol": 4.6}
{"reaction": "CSCC=CC1CC1 + O = CSCCC(O)C1CC1", "type": "addition of water to the C=C bond", "heat_of_reaction_kcal_per_mol": -9.8}
{"reaction": "CSCC=CC1CC1 + ClCl = CSC(Cl)C=CC1CC1 + Cl", "type": "chlorination of a saturated carbon", "heat_of_reaction_kcal_per_mol": -27.0}
{"reaction": "CSCC=CC1CC1 + ClCl = CSCC=CC1CC1Cl + Cl", "type": "chlorination of a saturated carbon", "heat_of_reaction_kcal_per_mol": -27.6}
{"reaction": "CSCC=CC1CC1 + [H][H] = CCCC=CCSC", "type": "opening of the three-membered ring with hydrogen", "heat_of_reaction_kcal_per_mol": -36.0}
{"reaction": "CSCC=CC1CC1 + O = CSCC(O)CC1CC1", "type": "addition of water to the C=C bond", "heat_of_reaction_kcal_per_mol": -11.0}